## Calculated geometry and vibrations (gas phase, Å, at the energy minimum)

### COC[C@H](Cl)CO, C4H9ClO2

Frequencies (harmonic, cm-1): 90, 99, 161, 164, 232, 242, 334, 370, 411, 465, 531, 832, 915, 938, 997, 1091, 1125, 1139, 1172, 1189, 1221, 1230, 1245, 1295, 1349, 1396, 1427, 1459, 1485, 1501, 1510, 1517, 1529, 2998, 3005, 3010, 3049, 3072, 3113, 3122, 3150, 3780
Zero-point energy: 352.7 kJ/mol
Entropy at 298.15 K (vibrations below 60 cm^-1 counted as 60): 379.4 J/(mol K)
Rotational constants (GHz): 2.853, 1.375, 0.970

16
C4H9ClO2
C 1.0572 -1.2045 1.7399
O 0.0963 -0.7377 0.8147
C 0.7059 -0.2614 -0.3694
C -0.3843 0.2080 -1.3129
Cl 0.4359 0.8290 -2.7751
C -1.2549 1.3102 -0.7274
O -2.1358 0.8067 0.2512
H 0.5201 -1.5532 2.6165
H 1.7436 -0.4040 2.0272
H 1.6325 -2.0302 1.3143
H 1.3733 0.5778 -0.1417
H 1.2974 -1.0534 -0.8383
H -1.0088 -0.6253 -1.6255
H -0.6074 2.0995 -0.3288
H -1.8679 1.7419 -1.5148
H -1.6032 0.2966 0.8702

### C#COB(O)[C@H]1CNC[C@H]2SNC[C@H]21, C8H13BN2O2S

Frequencies (harmonic, cm-1): 43, 73, 106, 108, 145, 162, 239, 259, 265, 284, 362, 389, 398, 426, 440, 512, 527, 570, 582, 600, 627, 657, 702, 705, 765, 786, 853, 875, 896, 915, 924, 936, 972, 1001, 1013, 1021, 1054, 1079, 1106, 1144, 1172, 1182, 1189, 1220, 1237, 1257, 1277, 1285, 1329, 1336, 1343, 1356, 1369, 1400, 1416, 1424, 1451, 1475, 1490, 1502, 1518, 2237, 2956, 2958, 3026, 3044, 3050, 3061, 3084, 3084, 3110, 3477, 3483, 3509, 3535
Zero-point energy: 576.4 kJ/mol
Entropy at 298.15 K (vibrations below 60 cm^-1 counted as 60): 468.4 J/(mol K)
Rotational constants (GHz): 0.973, 0.528, 0.440

27
C8H13BN2O2S
C 4.4073 1.2950 -1.0036
C 3.3695 1.2305 -0.4028
O 2.2840 1.1501 0.3221
B 1.0351 0.9398 -0.2686
O 0.9440 0.8876 -1.6032
C -0.1955 0.8232 0.7191
C -1.4142 1.4817 0.0690
N -1.7796 0.6888 -1.1079
C -2.3724 -0.5727 -0.6817
C -1.3947 -1.3994 0.1454
S -0.1682 -2.3353 -0.8495
N 1.1887 -1.9613 0.1447
C 0.6662 -1.4942 1.4302
C -0.5630 -0.6106 1.1718
H 5.3112 1.3561 -1.5530
H 0.0104 0.6931 -1.8270
H 0.0650 1.3772 1.6251
H -1.1792 2.4963 -0.2522
H -2.2474 1.5390 0.7843
H -2.4450 1.1950 -1.6764
H -3.2630 -0.3930 -0.0622
H -2.6888 -1.1366 -1.5588
H -1.9782 -2.1478 0.6821
H 1.7379 -1.2416 -0.3100
H 0.3718 -2.3693 2.0117
H 1.4540 -0.9634 1.9642
H -1.1560 -0.5280 2.0872

### C#COB(O)[C@H]1CNC[C@H]2SNC[C@@H]21, C8H13BN2O2S

Frequencies (harmonic, cm-1): 24, 58, 65, 109, 148, 157, 173, 224, 255, 299, 307, 355, 395, 433, 438, 459, 510, 559, 563, 587, 597, 612, 655, 678, 684, 754, 801, 865, 881, 901, 920, 966, 975, 995, 1016, 1041, 1068, 1108, 1122, 1149, 1150, 1158, 1165, 1201, 1211, 1259, 1292, 1309, 1312, 1345, 1363, 1369, 1374, 1387, 1403, 1416, 1434, 1487, 1496, 1496, 1502, 2229, 2987, 3009, 3018, 3024, 3041, 3042, 3096, 3103, 3116, 3474, 3484, 3519, 3766
Zero-point energy: 573.9 kJ/mol
Entropy at 298.15 K (vibrations below 60 cm^-1 counted as 60): 484.5 J/(mol K)
Rotational constants (GHz): 1.217, 0.347, 0.284

27
C8H13BN2O2S
C 2.7303 -4.3323 -0.2303
C 2.0165 -3.4884 0.2441
O 1.2429 -2.5556 0.7248
B 0.8738 -1.4928 -0.1162
O 1.3047 -1.4434 -1.3921
C 0.0030 -0.3623 0.5244
C 0.9042 0.5126 1.4439
N 0.2485 1.6615 2.0533
C -0.4719 2.4991 1.0950
C -1.4261 1.6527 0.2672
S -2.4170 2.4632 -1.0325
N -2.1411 1.2280 -2.2338
C -1.6258 0.0500 -1.5228
C -0.6482 0.5793 -0.4810
H 3.3585 -5.1049 -0.5946
H 1.8719 -2.1851 -1.6352
H -0.7674 -0.8220 1.1544
H 1.3321 -0.0947 2.2407
H 1.7358 0.8948 0.8438
H -0.3933 1.3442 2.7690
H -0.9924 3.2810 1.6460
H 0.2521 2.9828 0.4349
H -2.1267 1.1644 0.9513
H -1.3974 1.5710 -2.8322
H -1.1595 -0.6210 -2.2424
H -2.4621 -0.4630 -1.0420
H 0.1545 1.0810 -1.0378

### C#COB(O)[C@H]1CNC[C@@H]2SNC[C@H]21, C8H13BN2O2S

Frequencies (harmonic, cm-1): 59, 78, 90, 112, 134, 139, 191, 257, 287, 308, 332, 377, 408, 434, 437, 445, 510, 536, 556, 577, 602, 649, 683, 698, 754, 809, 842, 877, 894, 936, 953, 958, 996, 1014, 1022, 1035, 1063, 1103, 1122, 1144, 1155, 1201, 1207, 1218, 1242, 1257, 1265, 1314, 1318, 1330, 1350, 1374, 1392, 1406, 1413, 1419, 1447, 1474, 1507, 1510, 1517, 2239, 2972, 2981, 3006, 3036, 3050, 3057, 3085, 3098, 3105, 3464, 3479, 3525, 3535
Zero-point energy: 576.4 kJ/mol
Entropy at 298.15 K (vibrations below 60 cm^-1 counted as 60): 474.4 J/(mol K)
Rotational constants (GHz): 0.848, 0.538, 0.389

27
C8H13BN2O2S
C -3.6408 0.0104 -1.7480
C -2.6132 -0.6041 -1.8564
O -1.5106 -1.2729 -2.0248
B -0.5415 -1.3573 -1.0217
O 0.5113 -2.1252 -1.3371
C -0.6806 -0.6105 0.3681
C 0.0236 -1.4077 1.4776
N 1.4642 -1.4807 1.1904
C 2.1057 -0.1587 1.2442
C 1.4747 0.6895 0.1601
S 1.9235 2.4381 0.1109
N 0.5642 2.8029 -0.8833
C -0.5425 1.8518 -0.5965
C -0.0329 0.7858 0.3807
H -4.5520 0.5444 -1.6610
H 1.1344 -2.1088 -0.5820
H -1.7373 -0.5070 0.6283
H -0.1669 -0.9249 2.4455
H -0.3590 -2.4269 1.5291
H 1.9116 -2.1005 1.8523
H 3.1745 -0.2863 1.0804
H 1.9572 0.3296 2.2164
H 1.6932 0.2503 -0.8177
H 0.8572 2.6822 -1.8435
H -0.8738 1.4125 -1.5377
H -1.3876 2.3880 -0.1675
H -0.1566 1.1859 1.3932

### Nc1ccc([C@H](C=O)/C=C/c2cccs2)cc1, C14H13NOS

Frequencies (harmonic, cm-1): 23, 30, 43, 58, 71, 94, 116, 148, 202, 228, 280, 290, 311, 344, 388, 404, 416, 444, 495, 535, 557, 580, 614, 640, 645, 700, 706, 717, 746, 757, 770, 827, 832, 841, 847, 858, 872, 913, 941, 958, 976, 984, 1016, 1035, 1063, 1079, 1096, 1099, 1145, 1200, 1208, 1224, 1242, 1274, 1303, 1310, 1317, 1335, 1350, 1362, 1394, 1415, 1472, 1476, 1559, 1563, 1632, 1657, 1675, 1701, 1776, 2928, 2982, 3153, 3159, 3167, 3168, 3182, 3185, 3207, 3224, 3254, 3570, 3673
Zero-point energy: 616.3 kJ/mol
Entropy at 298.15 K (vibrations below 60 cm^-1 counted as 60): 537.3 J/(mol K)
Rotational constants (GHz): 0.681, 0.218, 0.179

30
C14H13NOS
N 2.7053 1.5797 -3.5601
C 1.7645 0.7960 -2.8928
C 2.0705 -0.5090 -2.5053
C 1.1511 -1.2627 -1.7872
C -0.0894 -0.7409 -1.4319
C -1.0822 -1.5462 -0.6299
C -2.4147 -1.5532 -1.3577
O -3.4657 -1.2105 -0.8773
C -1.2338 -1.1253 0.8035
C -0.4301 -0.2583 1.4287
C -0.5371 0.1414 2.8210
C 0.2498 1.0658 3.4621
C -0.0947 1.2445 4.8280
C -1.1392 0.4506 5.2048
S -1.7070 -0.5131 3.9067
C -0.3904 0.5649 -1.8230
C 0.5195 1.3251 -2.5419
H 3.3879 1.0580 -4.0839
H 2.3138 2.3282 -4.1064
H 3.0326 -0.9319 -2.7640
H 1.4075 -2.2732 -1.4950
H -0.7516 -2.5939 -0.6579
H -2.3555 -1.9013 -2.4049
H -2.0608 -1.5807 1.3377
H 0.3806 0.2100 0.8816
H 1.0462 1.5952 2.9603
H 0.4066 1.9266 5.4966
H -1.6063 0.3800 6.1723
H -1.3457 0.9971 -1.5513
H 0.2684 2.3370 -2.8328

### Nc1ccc([C@H](C=O)/C=C\c2cccs2)cc1, C14H13NOS

Frequencies (harmonic, cm-1): 16, 35, 40, 52, 97, 106, 143, 174, 201, 241, 245, 284, 334, 376, 411, 414, 416, 491, 497, 535, 561, 594, 607, 623, 650, 707, 710, 726, 738, 760, 780, 813, 829, 838, 851, 858, 872, 920, 930, 950, 971, 996, 1032, 1034, 1067, 1088, 1094, 1110, 1143, 1146, 1198, 1209, 1236, 1255, 1290, 1300, 1310, 1341, 1359, 1394, 1410, 1441, 1470, 1480, 1555, 1565, 1631, 1656, 1674, 1681, 1778, 2928, 3017, 3157, 3161, 3173, 3181, 3188, 3194, 3216, 3229, 3255, 3569, 3673
Zero-point energy: 617.8 kJ/mol
Entropy at 298.15 K (vibrations below 60 cm^-1 counted as 60): 528.5 J/(mol K)
Rotational constants (GHz): 0.611, 0.257, 0.204

30
C14H13NOS
N -2.4977 -2.9594 -2.4223
C -1.8613 -1.8202 -1.9299
C -2.4384 -1.0683 -0.9054
C -1.7692 0.0267 -0.3760
C -0.5104 0.4011 -0.8436
C 0.1796 1.6365 -0.2888
C -0.3713 2.8136 -1.0802
O 0.2830 3.5495 -1.7743
C 1.6745 1.6070 -0.3285
C 2.4779 1.1218 0.6296
C 2.0736 0.4848 1.8760
C 0.9341 -0.2135 2.2028
C 0.9362 -0.6842 3.5413
C 2.0748 -0.3446 4.2163
S 3.1475 0.5431 3.2267
C 0.0589 -0.3504 -1.8701
C -0.6014 -1.4474 -2.4036
H -2.2205 -3.2205 -3.3536
H -3.4988 -2.9520 -2.3249
H -3.4086 -1.3489 -0.5162
H -2.2316 0.5903 0.4255
H -0.1618 1.7661 0.7444
H -1.4672 2.9330 -1.0038
H 2.1339 2.0672 -1.1933
H 3.5464 1.2295 0.4851
H 0.1486 -0.4265 1.4946
H 0.1342 -1.2575 3.9796
H 2.3361 -0.5691 5.2362
H 1.0349 -0.0827 -2.2516
H -0.1361 -2.0248 -3.1919